Reaction enthalpies from bond strengths, computed (gas phase, 298.15 K, bond dissociation enthalpies in kJ/mol, from a machine-learned potential, ±2 kJ/mol)

CC(C)(C)c1cc(C=O)n[nH]1 + OO → CC(C)(C)c1cc(C(=O)O)n[nH]1 + O: ΔH -360 kJ/mol
  broken: C-H in CC(C)(C)c1cc(C=O)n[nH]1 385, O-O in OO 210
  formed: C-O in CC(C)(C)c1cc(C(=O)O)n[nH]1 459, H-O in O 496